**Conformers, calculated (gas phase, atoms numbered as in the SMILES, hydrogens last, machine-learned potential, ±0.1 kcal/mol)**

O=C(Nc1ccco1)Oc1cccc(CNC2CCCCC2)c1:

{"conformer": "1", "shape": "O1-C2-N3-C4 1°; C2-N3-C4-C5 2°; O1-C2-O9-C10 2°; C2-O9-C10-C11 -124°; C13-C14-C15-N16 132°; N16 on C17 equatorial", "relative_energy_kcal_per_mol": 0.00}
{"conformer": "2", "shape": "O1-C2-N3-C4 179°; C2-N3-C4-C5 2°; O1-C2-O9-C10 0°; C2-O9-C10-C11 -126°; C13-C14-C15-N16 74°; N16 on C17 equatorial", "relative_energy_kcal_per_mol": 2.28}
{"conformer": "3", "shape": "O1-C2-N3-C4 180°; C2-N3-C4-C5 1°; O1-C2-O9-C10 2°; C2-O9-C10-C11 -127°; C13-C14-C15-N16 -68°; N16 on C17 equatorial", "relative_energy_kcal_per_mol": 2.29}
{"conformer": "4", "shape": "O1-C2-N3-C4 9°; C2-N3-C4-C5 -99°; O1-C2-O9-C10 0°; C2-O9-C10-C11 -128°; C13-C14-C15-N16 -54°; N16 on C17 equatorial", "relative_energy_kcal_per_mol": 2.63}
{"conformer": "5", "shape": "O1-C2-N3-C4 0°; C2-N3-C4-C5 1°; O1-C2-O9-C10 -178°; C2-O9-C10-C11 -93°; C13-C14-C15-N16 -38°; N16 on C17 equatorial", "relative_energy_kcal_per_mol": 3.92}

O=C(Nc1ccco1)c1cc(/N=C\c2ccccc2)co1:

{"conformer": "1", "shape": "O1-C2-N3-C4 1°; C2-N3-C4-C5 -1°; O1-C2-C9-C10 -1°; C10-C11-N12-C13 -44°; N12-C13-C14-C15 -36°", "relative_energy_kcal_per_mol": 0.00}
{"conformer": "2", "shape": "O1-C2-N3-C4 0°; C2-N3-C4-C5 -1°; O1-C2-C9-C10 -1°; C10-C11-N12-C13 125°; N12-C13-C14-C15 147°", "relative_energy_kcal_per_mol": 0.53}
{"conformer": "3", "shape": "O1-C2-N3-C4 -5°; C2-N3-C4-C5 86°; O1-C2-C9-C10 1°; C10-C11-N12-C13 -41°; N12-C13-C14-C15 -39°", "relative_energy_kcal_per_mol": 3.02}
{"conformer": "4", "shape": "O1-C2-N3-C4 1°; C2-N3-C4-C5 -2°; O1-C2-C9-C10 171°; C10-C11-N12-C13 -42°; N12-C13-C14-C15 144°", "relative_energy_kcal_per_mol": 3.41}
{"conformer": "5", "shape": "O1-C2-N3-C4 -1°; C2-N3-C4-C5 1°; O1-C2-C9-C10 174°; C10-C11-N12-C13 -129°; N12-C13-C14-C15 -146°", "relative_energy_kcal_per_mol": 4.11}

O=C(Nc1ccco1)c1ccccc1:

{"conformer": "1", "shape": "O1-C2-N3-C4 1°; C2-N3-C4-C5 -4°; O1-C2-C9-C10 157°", "relative_energy_kcal_per_mol": 0.00}
{"conformer": "2", "shape": "O1-C2-N3-C4 -159°; C2-N3-C4-C5 58°; O1-C2-C9-C10 -145°", "relative_energy_kcal_per_mol": 2.68}
{"conformer": "3", "shape": "O1-C2-N3-C4 5°; C2-N3-C4-C5 -77°; O1-C2-C9-C10 155°", "relative_energy_kcal_per_mol": 2.79}
{"conformer": "4", "shape": "O1-C2-N3-C4 -157°; C2-N3-C4-C5 -134°; O1-C2-C9-C10 31°", "relative_energy_kcal_per_mol": 3.22}